**Reaction enthalpies from bond strengths (calculated, gas phase, 298.15 K, bond dissociation enthalpies in kcal/mol, from a machine-learned potential, ±0.6 kcal/mol)**

C=C(C)C(C[N+](=O)[O-])OC(C)=O + ClCl -> C=C(CCl)C(C[N+](=O)[O-])OC(C)=O + Cl; broken C-H in C=C(C)C(C[N+](=O)[O-])OC(C)=O 89.3, Cl-Cl in ClCl 57.8; formed C-Cl in C=C(CCl)C(C[N+](=O)[O-])OC(C)=O 72.3, H-Cl in Cl 103.0; ΔH 147.1 - 175.3 = -28.2 kcal/mol